## Reaction thermochemistry, computed (isolated molecules, 298.15 K, ±0.9 kcal/mol)

reaction	type	ΔH (kcal/mol)
CS(=O)(=O)c1ccccc1-c1ccccc1 + O[N+](=O)[O-] (nitric acid) ⇌ CS(=O)(=O)c1ccc([N+](=O)[O-])cc1-c1ccccc1 + O (water)	nitration of the aromatic ring with nitric acid	-28.5
CS(=O)(=O)c1ccccc1-c1ccccc1 + ClCl (chlorine) ⇌ CS(=O)(=O)c1ccccc1-c1ccc(Cl)cc1 + Cl (hydrogen chloride)	chlorination of the aromatic ring	-29.2
CS(=O)(=O)c1ccccc1-c1ccccc1 + ClCl (chlorine) ⇌ O=S(=O)(CCl)c1ccccc1-c1ccccc1 + Cl (hydrogen chloride)	chlorination of a saturated carbon	-23.9
CS(=O)(=O)c1ccccc1-c1ccccc1 + O[N+](=O)[O-] (nitric acid) ⇌ CS(=O)(=O)c1ccccc1-c1ccc([N+](=O)[O-])cc1 + O (water)	nitration of the aromatic ring with nitric acid	-29.8
CS(=O)(=O)c1ccccc1Br + Cl (hydrogen chloride) ⇌ CS(=O)(=O)c1ccccc1Cl + Br (hydrogen bromide)	exchange of bromine for chlorine	0.8
CS(=O)(=O)c1ccccc1Br + ClCl (chlorine) ⇌ CS(=O)(=O)c1c(Cl)cccc1Br + Cl (hydrogen chloride)	chlorination of the aromatic ring	-19.1
CS(=O)(=O)c1ccccc1Br + ClCl (chlorine) ⇌ O=S(=O)(CCl)c1ccccc1Br + Cl (hydrogen chloride)	chlorination of a saturated carbon	-23.1
CS(=O)(=O)c1ccccc1Br + O[N+](=O)[O-] (nitric acid) ⇌ CS(=O)(=O)c1c(Br)cccc1[N+](=O)[O-] + O (water)	nitration of the aromatic ring with nitric acid	-18.6
CS(=O)(=O)c1ccccc1C(F)(F)F + O[N+](=O)[O-] (nitric acid) ⇌ CS(=O)(=O)c1cccc([N+](=O)[O-])c1C(F)(F)F + O (water)	nitration of the aromatic ring with nitric acid	-18.3
CS(=O)(=O)c1ccccc1C(F)(F)F + ClCl (chlorine) ⇌ CS(=O)(=O)c1cc(Cl)ccc1C(F)(F)F + Cl (hydrogen chloride)	chlorination of the aromatic ring	-28.0
CS(=O)(=O)c1ccccc1C(F)(F)F + ClCl (chlorine) ⇌ CS(=O)(=O)c1cccc(Cl)c1C(F)(F)F + Cl (hydrogen chloride)	chlorination of the aromatic ring	-21.2
CS(=O)(=O)c1ccccc1C(F)(F)F + O[N+](=O)[O-] (nitric acid) ⇌ CS(=O)(=O)c1c([N+](=O)[O-])cccc1C(F)(F)F + O (water)	nitration of the aromatic ring with nitric acid	-19.2
CS(=O)(=O)c1ccccc1C(N)=O + C (methane) ⇌ Cc1ccccc1S(C)(=O)=O + NC=O (formamide)	exchange of groups with methane	7.6
CS(=O)(=O)c1ccccc1C(N)=O + ClCl (chlorine) ⇌ NC(=O)c1ccccc1S(=O)(=O)CCl + Cl (hydrogen chloride)	chlorination of a saturated carbon	-23.4
CS(=O)(=O)c1ccccc1C(N)=O + O[N+](=O)[O-] (nitric acid) ⇌ CS(=O)(=O)c1cccc([N+](=O)[O-])c1C(N)=O + O (water)	nitration of the aromatic ring with nitric acid	-23.0
CS(=O)(=O)c1ccccc1C(N)=O + O[N+](=O)[O-] (nitric acid) ⇌ CS(=O)(=O)c1c(C(N)=O)cccc1[N+](=O)[O-] + O (water)	nitration of the aromatic ring with nitric acid	-20.7